Bond dissociation enthalpy by substituent (computed, isolated molecules, 298.15 K, ±2 kJ/mol)

substituent: molecule, product, bond dissociation enthalpy (kJ/mol)
hydroxymethyl: CSC(C)CCCO, CS[C](C)CCCO + [H], 383.0
tert-butyl: CSC(C)CCC(C)(C)C, CS[C](C)CCC(C)(C)C + [H], 383.1
methyl: CCCC(C)SC, CCC[C](C)SC + [H], 383.3
benzyl: CSC(C)CCCc1ccccc1, CS[C](C)CCCc1ccccc1 + [H], 383.4
ethyl: CCCCC(C)SC, CCCC[C](C)SC + [H], 384.1
cyclopropyl: CSC(C)CCC1CC1, CS[C](C)CCC1CC1 + [H], 384.3
nitro: CSC(C)CC[N+](=O)[O-], CS[C](C)CC[N+](=O)[O-] + [H], 384.5
methylsulfonyl: CSC(C)CCS(C)(=O)=O, CS[C](C)CCS(C)(=O)=O + [H], 384.9
H: CCC(C)SC, CC[C](C)SC + [H], 385.2
trifluoromethyl: CSC(C)CCC(F)(F)F, CS[C](C)CCC(F)(F)F + [H], 385.2
acetoxy: CSC(C)CCOC(C)=O, CS[C](C)CCOC(C)=O + [H], 385.4
carbamoyl: CSC(C)CCC(N)=O, CS[C](C)CCC(N)=O + [H], 385.8
bromo: CSC(C)CCBr, CS[C](C)CCBr + [H], 385.8
isopropyl: CSC(C)CCC(C)C, CS[C](C)CCC(C)C + [H], 386.0
carboxy: CSC(C)CCC(=O)O, CS[C](C)CCC(=O)O + [H], 386.1
chloro: CSC(C)CCCl, CS[C](C)CCCl + [H], 386.2
ethynyl: C#CCCC(C)SC, C#CCC[C](C)SC + [H], 386.2
amino: CSC(C)CCN, CS[C](C)CCN + [H], 386.4
acetamido: CSC(C)CCNC(C)=O, CS[C](C)CCNC(C)=O + [H], 386.5
hydroxy: CSC(C)CCO, CS[C](C)CCO + [H], 386.7
dimethylamino: CSC(C)CCN(C)C, CS[C](C)CCN(C)C + [H], 386.8
methylthio: CSCCC(C)SC, CSCC[C](C)SC + [H], 387.1
phenyl: CSC(C)CCc1ccccc1, CS[C](C)CCc1ccccc1 + [H], 387.2
aminomethyl: CSC(C)CCCN, CS[C](C)CCCN + [H], 387.2
fluoro: CSC(C)CCF, CS[C](C)CCF + [H], 387.4
mercapto: CSC(C)CCS, CS[C](C)CCS + [H], 387.5
methoxy: COCCC(C)SC, COCC[C](C)SC + [H], 387.5
vinyl: C=CCCC(C)SC, C=CCC[C](C)SC + [H], 387.7
cyano: CSC(C)CCC#N, CS[C](C)CCC#N + [H], 388.4
formyl: CSC(C)CCC=O, CS[C](C)CCC=O + [H], 388.5
methoxycarbonyl: COC(=O)CCC(C)SC, COC(=O)CC[C](C)SC + [H], 389.7
acetyl: CSC(C)CCC(C)=O, CS[C](C)CCC(C)=O + [H], 392.9

methylthio: CSCC(=O)CC(O)C#N, CSCC(=O)CC([O])C#N + [H], 453.8
4-methoxyphenyl: COc1ccc(CC(=O)CC(O)C#N)cc1, COc1ccc(CC(=O)CC([O])C#N)cc1 + [H], 458.5
methoxy: COCC(=O)CC(O)C#N, COCC(=O)CC([O])C#N + [H], 458.6
propargyl: C#CCCC(=O)CC(O)C#N, C#CCCC(=O)CC([O])C#N + [H], 458.7
H: CC(=O)CC(O)C#N, CC(=O)CC([O])C#N + [H], 458.8
bromo: N#CC(O)CC(=O)CBr, N#CC([O])CC(=O)CBr + [H], 459.2
chloro: N#CC(O)CC(=O)CCl, N#CC([O])CC(=O)CCl + [H], 459.2